Interaction energies, calculated (gas phase, molecules kept rigid in the shapes that they have in contact, zero with the same shapes far apart, machine-learned potential, ±0.1 kcal/mol)

Cc1ccccc1 and S=C=S, C···S:

distance (Å): energy (kcal/mol)
3.26: -1.4
3.46: -2.9
3.66: -3.3
3.86: -3.1
4.06: -2.7
4.36: -2.1
4.66: -1.6
5.16: -0.9
5.66: -0.5
6.66: -0.2
7.66: -0.1
9.66: 0.0

CP(C)CP and N, P···N:

3.06: -1.9
3.26: -3.1
3.46: -3.4
3.66: -3.2
3.86: -2.8
4.16: -2.2
4.46: -1.7
4.96: -1.0
5.46: -0.7
6.46: -0.3
7.46: -0.2
9.46: -0.1

C=C and CP, C···P:

3.33: -0.9
3.53: -1.5
3.73: -1.7
3.93: -1.6
4.13: -1.4
4.43: -1.1
4.73: -0.8
5.23: -0.5
5.73: -0.3
6.73: -0.1
7.73: -0.1
9.73: 0.0